**Calculated vibrations of C=Cc1nc(OC)co1, C6H7NO2 (isolated molecules, harmonic)**

Frequencies (harmonic, cm-1): 54, 90, 165, 178, 237, 258, 349, 461, 524, 587, 652, 655, 713, 738, 786, 946, 977, 1000, 1015, 1038, 1088, 1144, 1186, 1211, 1255, 1308, 1363, 1388, 1440, 1480, 1498, 1512, 1563, 1652, 1693, 3052, 3129, 3164, 3170, 3208, 3261, 3319
Zero-point energy: 326.0 kJ/mol
Entropy at 298.15 K (vibrations below 60 cm^-1 counted as 60): 380.7 J/(mol K)
Rotational constants (GHz): 4.859, 1.004, 0.837